Reaction enthalpies from bond strengths, calculated (gas phase, 298.15 K, bond dissociation enthalpies in kcal/mol, machine-learned potential, ±0.6 kcal/mol)

O=C(O)CCCC(Cl)OC(F)(F)F + hydrogen sulfide, S -> FC(F)(F)OC(S)Cl + CCCC(=O)O: ΔH 11.4 kcal/mol
  broken: C-C in O=C(O)CCCC(Cl)OC(F)(F)F 92.2, S-H in hydrogen sulfide, S 90.9
  formed: C-S in FC(F)(F)OC(S)Cl 70.1, C-H in CCCC(=O)O 101.6